Reaction enthalpies from bond strengths (computed, isolated molecules, 298.15 K, bond dissociation enthalpies in kJ/mol, machine-learned potential, ±2 kJ/mol):

CC(C)(C)COC(=O)CC=O + CCl → COCC(C)(C)C + O=CCC(=O)Cl; broken O-C in CC(C)(C)COC(=O)CC=O 418, C-Cl in CCl 350; formed O-C in COCC(C)(C)C 347, C-Cl in O=CCC(=O)Cl 348; ΔH 768 - 695 = 73 kJ/mol

CC(C)(C)COC(=O)CCN + BrBr → NCBr + CC(C)(C)COC(=O)CBr; broken C-C in CC(C)(C)COC(=O)CCN 336, Br-Br in BrBr 192; formed C-Br in NCBr 285, C-Br in CC(C)(C)COC(=O)CBr 265; ΔH 528 - 550 = -22 kJ/mol